Acidities of C=Cc1cscc1C(N)=O (calculated, isolated molecules, 298.15 K, ±0.5 kcal/mol)

ion formed,atom,deprotonation enthalpy (kcal/mol)
C=Cc1cscc1C([NH-])=O,N,351.8